One bond to hydrogen stretched or pressed: calculated positions (Å) and forces (meV/Å, ±9); atoms in the order of the SMILES, hydrogens last

| molecule | bond | relaxed length (Å) | length (Å) | force on H, away from its neighbour (meV/Å) | energy above the relaxed shape (meV) |
| --- | --- | --- | --- | --- | --- |
| CO[C@](O)(CS(C)(=O)=O)c1ccc(C#N)cc1 | C1–H19 | 1.085 | 0.954 | 6559 | 377 |
| C#CC(=C)/C=C\S | C6–H12 | 1.082 | 1.299 | -4132 | 549 |
| CS[C@H](Cl)CCC(C)=O | C6–H16 | 1.092 | 1.310 | -3921 | 526 |
| N#Cc1ccc(CC(=O)CC(F)F)cc1 | C4–H16 | 1.081 | 0.994 | 3894 | 154 |

## CO[C@](O)(CS(C)(=O)=O)c1ccc(C#N)cc1

Positions:
C1 0.524 1.077 2.229
O2 -0.455 0.968 1.200
C3 0.084 0.744 -0.087
O4 1.026 1.703 -0.438
C5 -1.122 0.758 -1.035
S6 -2.027 2.295 -1.110
C7 -3.067 2.312 0.310
O8 -2.861 2.231 -2.272
O9 -1.073 3.370 -0.981
C10 0.748 -0.622 -0.171
C11 1.928 -0.806 -0.885
C12 2.497 -2.069 -0.979
C13 1.883 -3.155 -0.356
C14 2.469 -4.461 -0.451
N15 2.939 -5.517 -0.526
C16 0.699 -2.975 0.364
C17 0.138 -1.711 0.450
H18 1.178 1.928 2.052
H19 0.040 1.206 3.041
H20 1.124 0.170 2.297
H21 0.547 2.531 -0.599
H22 -1.833 -0.027 -0.779
H23 -0.784 0.605 -2.060
H24 -3.765 1.484 0.241
H25 -2.450 2.246 1.199
H26 -3.599 3.260 0.260
H27 2.399 0.043 -1.357
H28 3.413 -2.217 -1.531
H29 0.233 -3.820 0.847
H30 -0.770 -1.562 1.017

Forces:
C1 3244 -773 -5310
O2 15 -28 -126
C3 -12 41 17
O4 -7 -27 5
C5 -21 -20 -17
S6 2 -48 -3
C7 -30 24 -1
O8 2 5 5
O9 10 25 -1
C10 -1 1 3
C11 4 17 -5
C12 -10 5 2
C13 11 7 -7
C14 4 -15 3
N15 -5 14 1
C16 8 -9 -15
C17 -10 7 10
H18 62 -40 -91
H19 -3351 853 5574
H20 61 -21 -59
H21 -4 0 0
H22 14 20 -7
H23 -4 2 9
H24 -1 -1 -4
H25 11 1 6
H26 8 -14 3
H27 -5 -14 4
H28 10 -6 -2
H29 -7 -9 7
H30 0 1 0

## C#CC(=C)/C=C\S

Positions:
C1 0.339 2.390 -0.405
C2 -0.094 1.263 -0.350
C3 -0.676 -0.048 -0.331
C4 -1.884 -0.209 -0.909
C5 -0.013 -1.194 0.285
C6 1.170 -1.317 0.915
S7 2.448 -0.192 1.288
H8 0.729 3.376 -0.444
H9 -2.361 -1.178 -0.920
H10 -2.396 0.622 -1.370
H11 -0.590 -2.108 0.214
H12 1.476 -2.498 1.361
H13 1.907 0.898 0.737

Forces:
C1 -24 -40 5
C2 12 29 -8
C3 32 52 4
C4 -7 -4 -7
C5 74 -273 100
C6 904 -3349 1284
S7 14 -204 56
H8 9 17 -2
H9 0 0 5
H10 9 -5 5
H11 -10 18 -6
H12 -966 3760 -1415
H13 -46 -1 -21

## CS[C@H](Cl)CCC(C)=O

Positions:
C1 1.816 3.177 -0.900
S2 0.793 2.042 -1.847
C3 0.633 0.718 -0.657
Cl4 2.222 -0.091 -0.335
C5 -0.374 -0.294 -1.180
C6 -0.608 -1.476 -0.256
C7 -1.246 -1.106 1.066
C8 -1.405 -2.224 2.062
O9 -1.613 0.024 1.306
H10 1.312 3.476 0.016
H11 1.972 4.053 -1.525
H12 2.776 2.719 -0.671
H13 0.325 1.119 0.303
H14 -0.034 -0.652 -2.153
H15 -1.311 0.245 -1.327
H16 0.510 -2.114 -0.014
H17 -1.267 -2.201 -0.742
H18 -1.876 -1.849 2.966
H19 -2.009 -3.023 1.632
H20 -0.429 -2.649 2.299

Forces:
C1 19 10 -8
S2 6 1 -9
C3 26 -20 -1
Cl4 29 59 -20
C5 198 -139 34
C6 2816 -1551 602
C7 199 -153 68
C8 1 2 18
O9 6 19 -48
H10 -5 -1 14
H11 -2 -13 6
H12 -14 4 -3
H13 -3 7 14
H14 -14 3 15
H15 -31 -19 30
H16 -3357 1895 -719
H17 159 -106 26
H18 -11 -6 -12
H19 4 -5 -1
H20 -27 16 -4

## N#Cc1ccc(CC(=O)CC(F)F)cc1

Positions:
N1 -5.080 -1.772 0.399
C2 -3.935 -1.607 0.375
C3 -2.514 -1.407 0.349
C4 -1.823 -1.186 1.538
C5 -0.447 -0.997 1.508
C6 0.248 -1.027 0.302
C7 1.738 -0.797 0.251
C8 2.034 0.448 -0.561
O9 2.515 0.391 -1.669
C10 1.680 1.776 0.079
C11 1.320 2.811 -0.952
F12 0.135 2.479 -1.528
F13 1.147 4.015 -0.346
C14 -0.456 -1.244 -0.885
C15 -1.828 -1.435 -0.868
H16 -2.318 -1.167 2.400
H17 0.088 -0.828 2.433
H18 2.128 -0.673 1.263
H19 2.246 -1.632 -0.228
H20 2.550 2.121 0.640
H21 0.850 1.669 0.778
H22 2.060 2.920 -1.741
H23 0.078 -1.256 -1.826
H24 -2.371 -1.603 -1.786

Forces:
N1 -62 -8 0
C2 77 10 3
C3 43 -3 -85
C4 1869 -83 -3238
C5 16 8 -83
C6 -14 -6 15
C7 40 -7 -8
C8 -16 -8 24
O9 9 -5 -16
C10 -24 -6 -13
C11 15 29 -15
F12 -1 -4 5
F13 5 -12 2
C14 36 4 -10
C15 -44 -2 14
H16 -1934 76 3379
H17 -4 -2 -3
H18 -12 2 -12
H19 -6 11 10
H20 15 8 8
H21 -1 0 1
H22 -11 -3 8
H23 -9 -1 5
H24 7 2 3